**Calculated isomers (gas phase, 298.15 K)**

C18H24N2O2 (±0.014 eV)

{"isomer": "CO[C@@]1(N(C)C)CC[C@@H](O)C[C@@H]1/C=C\\c1ccccc1C#N", "relative_enthalpy_ev": 0.126}
{"isomer": "CO[C@@]1(N(C)C)CC[C@@H](O)C[C@H]1/C=C/c1ccccc1C#N", "relative_enthalpy_ev": 0.085}
{"isomer": "CO[C@@]1(N(C)C)CC[C@@H](O)C[C@H]1/C=C\\c1ccccc1C#N", "relative_enthalpy_ev": 0.125}
{"isomer": "CO[C@@]1(N(C)C)CC[C@@H](O)C[C@@H]1/C=C/c1ccccc1C#N", "relative_enthalpy_ev": 0.000}

C16H25N2O5P (±0.015 eV)

{"isomer": "CO[C@@]12CN[C@@H]3CCO[C@]31C[C@](C)(OCc1ocnc1P(C)C)O2", "relative_enthalpy_ev": 0.152}
{"isomer": "CO[C@@]12CN[C@@H]3CCO[C@@]31C[C@@](C)(OCc1ocnc1P(C)C)O2", "relative_enthalpy_ev": 0.000}
{"isomer": "CO[C@@]12CN[C@@H]3CCO[C@]31C[C@@](C)(OCc1ocnc1P(C)C)O2", "relative_enthalpy_ev": 0.177}
{"isomer": "CO[C@@]12CN[C@@H]3CCO[C@@]31C[C@](C)(OCc1ocnc1P(C)C)O2", "relative_enthalpy_ev": 0.073}

C10H13F3N4O5S (±0.014 eV)

{"isomer": "COC(=O)n1nncc1S(=O)(=O)[C@@H]1CCCN[C@H]1OC(F)(F)F", "relative_enthalpy_ev": 0.019}
{"isomer": "COC(=O)n1nncc1S(=O)(=O)[C@@H]1CCCN[C@@H]1OC(F)(F)F", "relative_enthalpy_ev": 0.000}

C12H15NO2 (±0.03 eV)

{"isomer": "CC(=O)C/C=C\\OCc1ccc(N)cc1", "relative_enthalpy_ev": 0.970}
{"isomer": "Cc1ccc(CN(C)/C=C/C(=O)O)cc1", "relative_enthalpy_ev": 0.000}
{"isomer": "C=C[C@@H](N/C=C\\Oc1ccccc1)OC", "relative_enthalpy_ev": 2.291}
{"isomer": "CC(=O)CCO/C=C\\c1ccc(N)cc1", "relative_enthalpy_ev": 0.837}
{"isomer": "CN(/C=C\\Oc1ccccc1)C[C@@H]1CO1", "relative_enthalpy_ev": 2.835}
{"isomer": "CN(/C=C/c1ccccc1)CCC(=O)O", "relative_enthalpy_ev": 0.261}
{"isomer": "C=C[C@@H](N)O/C=C\\c1ccc(OC)cc1", "relative_enthalpy_ev": 1.920}
{"isomer": "C=C[C@@H](CN)O/C=C\\Oc1ccccc1", "relative_enthalpy_ev": 2.286}
{"isomer": "Cc1ccc(/C=C/N(C)CC(=O)O)cc1", "relative_enthalpy_ev": 0.256}
{"isomer": "C=C[C@@H](CCO)O/C=C\\c1ccncc1", "relative_enthalpy_ev": 1.847}
{"isomer": "C=C[C@@H](O)N/C=C/c1ccc(OC)cc1", "relative_enthalpy_ev": 1.760}
{"isomer": "C=C[C@@H](CC(C)=O)N/C=C\\c1ccco1", "relative_enthalpy_ev": 1.853}

C8H16N2O2 (±0.02 eV)

{"isomer": "CN(C)C(=O)CCC(=O)N(C)C", "relative_enthalpy_ev": 0.133}
{"isomer": "CN(C)[C@@H]1C[C@@H](N(C)C)C(=O)O1", "relative_enthalpy_ev": 1.039}
{"isomer": "CO[C@@H]1CCN(N(C)C)C(=O)C1", "relative_enthalpy_ev": 1.753}
{"isomer": "CCOC(=O)[C@@]1(N)CCCCN1", "relative_enthalpy_ev": 0.114}
{"isomer": "CC(=O)N[C@@H]1CCNC[C@H]1CO", "relative_enthalpy_ev": 0.000}
{"isomer": "CC(C)(C)[C@@]1(/C=N/O)NCCO1", "relative_enthalpy_ev": 2.333}
{"isomer": "NN[C@@H]1CC[C@H]2CO[C@@H]2COC1", "relative_enthalpy_ev": 3.210}
{"isomer": "CN(C)[C@@H]1CCN(CO)C(=O)C1", "relative_enthalpy_ev": 0.574}
{"isomer": "CC(=O)[C@@H]1CC[C@@H](C)[C@H](NN)O1", "relative_enthalpy_ev": 1.364}
{"isomer": "CN(C)C(=O)[C@@H]1CNCCCO1", "relative_enthalpy_ev": 1.221}
{"isomer": "CON1CC[C@@H](N(C)C)CC1=O", "relative_enthalpy_ev": 2.495}
{"isomer": "CN(C)N1CC[C@@H](CO)CC1=O", "relative_enthalpy_ev": 1.401}

C13H15NO (±0.03 eV)

{"isomer": "NC(=O)/C=C/c1cccc(C2CCC2)c1", "relative_enthalpy_ev": 0.000}
{"isomer": "CC(C)(C)c1cc(-c2ccccc2)no1", "relative_enthalpy_ev": 0.408}
{"isomer": "C=C(C)[C@@](O)(C#N)CCc1ccccc1", "relative_enthalpy_ev": 0.277}

C7H15NOSi (±0.009 eV)

{"isomer": "C[Si](C)(C)C/C=C/C(N)=O", "relative_enthalpy_ev": 0.000}
{"isomer": "C[Si](C)(C)C/C=C\\C(N)=O", "relative_enthalpy_ev": 0.014}

C11H13NO3 (±0.011 eV)

{"isomer": "CO[C@@H](O)[C@H](O)Cc1ccc(C#N)cc1", "relative_enthalpy_ev": 0.000}
{"isomer": "CO[C@@H](O)[C@@H](O)Cc1ccc(C#N)cc1", "relative_enthalpy_ev": 0.045}